## Geometry of C=CO[C@H](/C=N/C1CC1)c1snnc1N(/C=N\O)C(C)=O, C12H15N5O3S, computed (gas phase, Å, at the energy minimum)

36
C=CO[C@H](/C=N/C1CC1)c1snnc1N(/C=N\O)C(C)=O C12H15N5O3S
H -1.832 -0.706 0.787
C 0.134 -1.501 0.817
O 0.606 0.550 -3.199
C 1.956 -2.200 -0.389
C -1.566 0.445 -1.715
O -1.077 -0.861 2.697
N -0.458 1.185 -1.299
C 1.948 1.701 -1.591
H 3.627 -0.765 -0.479
C 2.470 -2.114 -1.801
H 1.777 -3.190 0.020
H -2.333 -0.989 4.255
H -4.192 0.233 3.303
H 1.837 2.779 -1.502
N -2.787 0.573 -1.364
H -0.022 -2.527 1.162
H 2.744 1.461 -2.288
H -3.939 1.706 -0.450
C -3.295 0.108 2.719
N -0.019 2.963 0.231
H 2.173 1.301 -0.604
H 2.107 -1.296 -2.403
C -0.895 -0.524 1.329
H 4.148 -2.513 -0.393
C 0.684 1.092 -2.120
S -0.224 1.955 2.465
C -0.510 0.915 1.166
O -2.981 1.638 -0.465
N 0.099 3.268 1.476
C -0.348 1.659 0.022
C 3.381 -1.801 -0.654
H -3.252 0.559 1.739
H 2.610 -3.048 -2.322
C -2.290 -0.576 3.259
H -1.358 -0.316 -2.450
N 1.076 -1.166 0.040

Rotational constants (GHz): 0.387, 0.260, 0.226